Computed geometry (gas phase, Å, at the energy minimum):

**CC(C)C[P@](C)N1CC[C@@]2(O)CCOC[C@H]2C[C@@H]1S, C14H28NO2PS**

Rotational constants (GHz): 0.547, 0.184, 0.165

47
CC(C)C[P@](C)N1CC[C@@]2(O)CCOC[C@H]2C[C@@H]1S
N 0.015 0.146 0.537
C -0.896 2.642 -0.369
H 2.107 -1.439 0.370
S -0.816 0.982 3.064
C 0.356 4.612 -1.353
H 0.015 4.346 -2.356
O 2.644 -3.435 0.373
H -1.823 5.978 -0.388
O -1.457 -3.493 0.763
H 0.409 -1.667 3.344
H 1.212 0.225 2.195
H -1.336 -2.239 -1.450
C -0.573 -1.854 -0.762
C 0.498 -4.109 -0.535
C -0.238 -2.990 0.205
H 2.017 -2.911 -1.517
C -0.005 -1.556 2.341
C 1.043 1.156 -1.773
H -1.346 2.384 -1.334
H -2.693 4.596 0.285
H 0.468 -5.002 0.092
C 0.616 -2.614 1.424
H -0.014 -4.337 -1.476
C -1.970 4.901 -0.471
H 0.298 -1.606 -1.370
H -1.993 -3.835 0.042
H 1.335 4.158 -1.193
H -1.964 0.309 2.912
H -1.507 0.072 -0.887
H 2.660 -2.128 1.906
C 0.201 -0.096 1.942
H -1.878 -0.781 0.591
C 1.951 -3.753 -0.816
C 2.055 -2.320 1.020
H 0.651 -3.536 2.013
C -1.073 -0.567 -0.118
H -1.069 -1.773 2.428
H 1.889 0.470 -1.771
H -2.403 4.697 -1.453
H 2.473 -4.598 -1.259
H -0.245 4.380 0.683
H 0.484 5.693 -1.319
H 0.204 0.694 -2.297
H 1.331 2.054 -2.319
C -0.653 4.152 -0.306
P 0.624 1.630 -0.051
H -1.605 2.364 0.415

**CC/C=C/C=C/C=C\S(C)(=O)=O, C9H14O2S**

Rotational constants (GHz): 2.542, 0.233, 0.227

26
CC/C=C/C=C/C=C\S(C)(=O)=O
H 3.863 0.405 -4.531
H 3.372 0.446 -2.075
C -1.314 -0.189 4.237
C -0.864 -0.256 0.444
C 1.324 0.968 -2.265
C 2.838 0.365 -4.168
C -2.810 -0.698 1.968
H -0.161 -0.794 1.064
C 0.922 0.348 -1.145
O -2.939 -2.203 4.042
C 2.728 0.980 -2.774
H -1.175 0.869 -1.308
H 0.583 1.490 -2.865
S -1.952 -1.518 3.261
C -2.251 -0.214 0.844
H -0.787 -0.655 5.068
H 1.646 -0.183 -0.536
C -0.450 0.348 -0.690
H -0.630 0.397 3.630
H -2.140 0.415 4.601
O -0.827 -2.233 2.732
H 2.208 0.899 -4.879
H 3.086 2.012 -2.813
H -2.924 0.279 0.150
H 2.520 -0.677 -4.156
H -3.867 -0.601 2.166

**CC/C=C/C=C\C=C/S(C)(=O)=O, C9H14O2S**

Rotational constants (GHz): 2.943, 0.232, 0.229

26
CC/C=C/C=C\C=C/S(C)(=O)=O
H 3.898 -0.708 -3.625
H 4.221 0.650 -1.544
H 3.478 -2.106 -2.641
C -3.418 1.738 2.370
C -1.091 -0.541 1.184
O -4.411 -0.544 3.107
H -4.405 2.194 2.330
H 5.105 -1.425 -2.561
H -0.139 -0.998 1.424
H 3.760 -0.727 -0.559
H -2.182 0.462 -0.399
C 1.215 -0.096 -0.748
C 2.167 0.141 -1.663
H -2.768 2.163 1.609
H 1.494 -0.595 0.173
H 1.885 0.640 -2.587
C 3.602 -0.250 -1.527
C -0.164 0.297 -0.949
O -4.156 -0.075 0.679
S -3.664 0.022 2.024
H -2.988 1.843 3.362
H -0.372 0.794 -1.890
C 4.049 -1.179 -2.654
C -1.202 0.117 -0.101
H -1.867 -1.165 3.060
C -2.044 -0.651 2.126

**CC/C=C/C=C\C=C\S(C)(=O)=O, C9H14O2S**

Rotational constants (GHz): 1.611, 0.285, 0.257

26
CC/C=C/C=C\C=C\S(C)(=O)=O
C -1.479 2.388 -1.464
C -2.147 3.379 -0.564
H 1.634 -3.123 -0.926
H -1.491 2.624 -2.525
H 0.791 -1.382 -2.565
C -0.877 1.253 -1.078
H 3.159 -3.322 2.863
C -2.128 3.026 0.915
H -1.108 2.951 1.290
H 3.618 -3.509 1.150
H -0.850 0.994 -0.028
O 1.016 -4.488 1.451
H -0.326 0.648 -3.071
C 0.379 -0.804 -1.747
H -1.674 4.353 -0.718
H 3.310 -1.874 1.825
C 3.038 -2.925 1.858
O 0.596 -2.201 2.339
H -3.179 3.505 -0.902
H 0.158 -0.801 0.434
C -0.260 0.352 -2.030
S 1.321 -3.088 1.475
C 1.206 -2.486 -0.162
H -2.642 3.791 1.494
C 0.563 -1.337 -0.415
H -2.626 2.075 1.100

**CC(=O)CC(C)(C)CO, C7H14O2**

Rotational constants (GHz): 2.128, 1.323, 1.016

23
CC(=O)CC(C)(C)CO
O 1.663 -1.065 1.434
C 0.686 -0.925 -1.336
H 0.775 1.686 -2.010
H 0.364 -1.120 -2.361
H -2.256 0.428 -0.160
C -0.164 -0.389 2.793
H 1.357 1.248 0.310
C -0.184 0.203 -0.765
H -0.730 1.046 -2.680
C 0.415 0.752 0.548
H -0.784 2.206 -1.349
C -0.234 1.359 -1.761
C 0.721 -0.308 1.581
H -0.270 1.495 0.959
H -1.584 -1.173 0.180
C -1.587 -0.348 -0.534
H 0.124 -1.228 3.418
O 2.060 -0.605 -1.387
H 2.393 -0.756 -0.495
H -0.083 0.541 3.357
H 0.529 -1.840 -0.759
H -2.004 -0.726 -1.469
H -1.207 -0.482 2.486

**FC(F)c1ccc(-c2ccco2)o1, C9H6F2O2**

Rotational constants (GHz): 2.510, 0.379, 0.339

19
FC(F)c1ccc(-c2ccco2)o1
H -2.307 0.276 1.254
H 2.386 -0.797 -2.421
F 0.386 -1.925 -3.961
H -2.152 1.635 3.637
O 0.692 1.306 2.059
C -1.436 0.703 1.717
C -0.170 0.671 1.219
C 0.403 0.120 0.021
C -1.351 1.410 2.957
O -0.446 -0.555 -0.802
H 0.492 2.278 3.873
C -0.425 -1.754 -2.891
C 1.593 -0.595 -1.724
H -1.344 -1.270 -3.219
H 2.522 0.596 -0.048
C -0.049 1.749 3.111
C 1.663 0.128 -0.494
C 0.302 -0.984 -1.854
F -0.760 -2.991 -2.433